Molecules relaxed and distorted: computed positions (Å); atoms in the order of the SMILES, hydrogens last

**Nc1ccc([C@H]2C=C[C@@H]([SiH3])C=C2)cc1**

0.407 eV higher:
{"atoms": ["N", "C", "C", "C", "C", "C", "C", "C", "C", "Si", "C", "C", "C", "C", "H", "H", "H", "H", "H", "H", "H", "H", "H", "H", "H", "H", "H", "H", "H"],
 "positions": [[1.854, 3.995, -1.844], [1.054, 3.017, -1.234], [-0.093, 3.369, -0.532], [-0.835, 2.437, 0.149], [-0.398, 1.1, 0.117], [-1.264, 0.035, 0.835], [-1.807, -1.006, -0.087], [-1.585, -2.306, -0.037], [-0.649, -2.93, 0.97], [0.883, -3.643, 0.155], [-0.207, -1.924, 2.04], [-0.494, -0.648, 1.941], [0.682, 0.716, -0.557], [1.452, 1.69, -1.228], [2.423, 3.628, -2.621], [1.363, 4.831, -2.144], [-0.378, 4.436, -0.488], [-1.71, 2.742, 0.682], [-2.095, 0.567, 1.338], [-2.474, -0.621, -0.91], [-2.0, -2.99, -0.81], [-1.115, -3.775, 1.446], [1.732, -4.308, 1.15], [0.459, -4.666, -0.857], [1.636, -2.582, -0.577], [0.401, -2.312, 2.85], [-0.13, 0.035, 2.739], [1.012, -0.36, -0.639], [2.354, 1.436, -1.773]]}

Relaxed:
{"atoms": ["N", "C", "C", "C", "C", "C", "C", "C", "C", "Si", "C", "C", "C", "C", "H", "H", "H", "H", "H", "H", "H", "H", "H", "H", "H", "H", "H", "H", "H"],
 "positions": [[1.854, 4.001, -1.848], [1.062, 3.028, -1.228], [-0.09, 3.385, -0.528], [-0.836, 2.419, 0.136], [-0.461, 1.079, 0.123], [-1.278, 0.024, 0.848], [-1.82, -1.002, -0.109], [-1.54, -2.306, -0.05], [-0.627, -2.912, 0.972], [0.89, -3.654, 0.128], [-0.203, -1.922, 2.012], [-0.485, -0.619, 1.951], [0.692, 0.729, -0.58], [1.444, 1.684, -1.246], [2.403, 3.651, -2.615], [1.348, 4.829, -2.117], [-0.398, 4.423, -0.499], [-1.728, 2.717, 0.674], [-2.126, 0.55, 1.299], [-2.473, -0.633, -0.891], [-1.975, -2.975, -0.783], [-1.127, -3.761, 1.454], [1.76, -4.294, 1.136], [0.469, -4.67, -0.859], [1.648, -2.594, -0.564], [0.379, -2.3, 2.845], [-0.125, 0.04, 2.732], [1.004, -0.307, -0.607], [2.339, 1.392, -1.78]]}

**CC[C@@H]1CN1c1ccc(C)cc1**

Relaxed:
{"atoms": ["C", "C", "C", "C", "N", "C", "C", "C", "C", "C", "C", "C", "H", "H", "H", "H", "H", "H", "H", "H", "H", "H", "H", "H", "H", "H", "H"],
 "positions": [[-2.642, -0.025, -2.53], [-2.57, 1.321, -1.82], [-1.748, 1.24, -0.567], [-0.944, 2.381, -0.062], [-0.299, 1.256, -0.736], [0.48, 0.378, 0.048], [0.255, -0.997, -0.002], [1.069, -1.865, 0.717], [2.124, -1.393, 1.497], [3.014, -2.339, 2.252], [2.336, -0.016, 1.538], [1.529, 0.863, 0.826], [-1.641, -0.366, -2.793], [-3.231, 0.039, -3.443], [-3.101, -0.779, -1.889], [-2.124, 2.068, -2.477], [-3.574, 1.668, -1.565], [-2.113, 0.555, 0.194], [-0.938, 3.314, -0.609], [-0.8, 2.459, 1.008], [-0.557, -1.381, -0.605], [0.876, -2.929, 0.671], [3.411, -1.869, 3.151], [2.471, -3.235, 2.549], [3.862, -2.653, 1.641], [3.143, 0.379, 2.142], [1.711, 1.928, 0.867]]}

2.401 eV higher:
{"atoms": ["C", "C", "C", "C", "N", "C", "C", "C", "C", "C", "C", "C", "H", "H", "H", "H", "H", "H", "H", "H", "H", "H", "H", "H", "H", "H", "H"],
 "positions": [[-2.645, -0.039, -2.468], [-2.585, 1.391, -1.795], [-1.793, 1.265, -0.619], [-0.9, 2.328, -0.048], [-0.303, 1.167, -0.728], [0.44, 0.333, 0.055], [0.242, -0.998, -0.03], [1.143, -1.777, 0.735], [2.114, -1.472, 1.484], [2.998, -2.381, 2.237], [2.348, -0.082, 1.514], [1.532, 0.894, 0.806], [-1.645, -0.458, -2.802], [-3.282, 0.003, -3.401], [-3.141, -0.744, -1.94], [-2.178, 2.078, -2.516], [-3.594, 1.648, -1.554], [-2.102, 0.63, 0.151], [-1.017, 3.334, -0.583], [-0.78, 2.434, 1.095], [-0.549, -1.345, -0.533], [0.809, -2.97, 0.651], [3.392, -1.839, 3.157], [2.463, -3.22, 2.554], [3.833, -2.591, 1.613], [3.144, 0.427, 2.108], [1.706, 1.96, 1.014]]}